## Conformers of C=Cc1cccnc1C(C)=O, calculated (isolated molecules, atoms numbered as in the SMILES, hydrogens last, machine-learned potential, ±0.1 kcal/mol)

conformer: shape | energy above the lowest (kcal/mol)
1: C1-C2-C3-C4 -35°; N7-C8-C9-C10 -14° | 0.00
2: C1-C2-C3-C4 144°; N7-C8-C9-C10 58° | 3.88